**Geometry, computed (isolated molecules, Å, at the energy minimum)**

31
C14H15NS
C -1.98 -0.10 -0.51
H -2.45 3.24 -0.76
H -2.46 -1.04 -0.77
C -0.77 -2.50 0.86
C -1.96 2.31 -0.52
H 0.88 1.10 0.84
C 0.73 3.86 -2.26
C -2.60 1.10 -0.81
C -0.15 -3.70 1.17
H 2.83 -4.99 1.54
C -0.71 2.31 0.07
C -0.71 -0.12 0.09
C 1.34 -1.55 0.27
H -1.84 -2.42 1.00
H 0.25 2.91 -2.45
H 0.00 4.67 -2.36
N 1.86 -5.07 1.28
H -0.74 -4.54 1.53
C -0.04 -1.40 0.41
C -0.09 1.09 0.37
C -0.01 3.60 0.38
H 1.93 -0.73 -0.11
C 1.23 -3.84 1.03
S 1.48 3.88 -0.62
H 3.04 -2.84 0.43
H 0.35 3.62 1.41
H -0.69 4.45 0.25
C 1.97 -2.75 0.57
H -3.57 1.10 -1.29
H 1.36 -5.66 1.93
H 1.53 4.02 -2.97
SMILES: CSCc1cccc(-c2ccc(N)cc2)c1